Tautomers (computed, isolated molecules, 298.15 K, from a machine-learned potential, ±0.02 eV)

| tautomer A | tautomer B | ΔH (A to B) (eV) | ΔG (A to B) (eV) |
| --- | --- | --- | --- |
| COC(=O)C1CCC(NN)(NO)N1 | COC(O)=C1CCC(NN)(NO)N1 | 1.248 | 1.213 |
| CC(=O)NCC(=O)N(C)C | CC(O)=NCC(=O)N(C)C | 0.515 | 0.590 |
| CC(=O)NCC(=O)N(C)C | CC(O)=NC=C(O)N(C)C | 1.313 | 1.387 |
| CC(=O)NCC(=O)N(C)C | CC(=O)NC=C(O)N(C)C | 0.865 | 0.961 |
| CC(=O)NCC(=O)N(C)C | C=C(O)NC=C(O)N(C)C | 2.002 | 2.085 |